# Calculated reaction enthalpies from bond strengths (gas phase, 298.15 K, bond dissociation enthalpies in kJ/mol, from a machine-learned potential, ±2 kJ/mol)

CC(O)(O)Cc1ccccc1 + OO → Oc1ccccc1 + CC(O)(O)CO
Broken: C-C in CC(O)(O)Cc1ccccc1 440.8, O-O in OO 209.5
Formed: C-O in Oc1ccccc1 465.9, C-O in CC(O)(O)CO 412.3
ΔH = 650.3 - 878.2 = -227.9 kJ/mol